Calculated conformers of FC(F)(F)OC(F)(F)[C@@H]1NCCCO1 (isolated molecules, atoms numbered as in the SMILES, hydrogens last, ±0.4 kJ/mol)

conformer: shape | relative energy (kJ/mol)
- 1: F1-C2-O5-C6 80°; C2-O5-C6-F7 -42°; O5-C6-C9-N10 58°; C6 on C9 equatorial | 0.0
- 2: F1-C2-O5-C6 158°; C2-O5-C6-F7 -177°; O5-C6-C9-N10 53°; C6 on C9 equatorial | 8.1
- 3: F1-C2-O5-C6 -78°; C2-O5-C6-F7 -77°; O5-C6-C9-N10 -58°; C6 on C9 equatorial | 9.1
- 4: F1-C2-O5-C6 -79°; C2-O5-C6-F7 177°; O5-C6-C9-N10 -78°; C6 on C9 equatorial | 10.4
- 5: F1-C2-O5-C6 -43°; C2-O5-C6-F7 66°; O5-C6-C9-N10 80°; C6 on C9 equatorial | 16.4